## Conformers of O=Cc1cc(-c2ccc(Cl)cc2)[nH]n1 (computed, isolated molecules, atoms numbered as in the SMILES, hydrogens last, ±0.1 kcal/mol)

| conformer | shape | relative energy (kcal/mol) |
| --- | --- | --- |
| 1 | O1-C2-C3-C4 -1°; C4-C5-C6-C7 -150° | 0.00 |
| 2 | O1-C2-C3-C4 -180°; C4-C5-C6-C7 148° | 3.82 |